Reaction energies (calculated, gas phase, 298.15 K, from a machine-learned potential, ±2 kJ/mol)

{"reaction": "CP(C)BCBr + chlorine (ClCl) = CP(BCBr)CCl + hydrogen chloride (Cl)", "type": "chlorination of a saturated carbon", "reaction_enthalpy_kj_per_mol": -111.8, "delta_g_kj_per_mol": -108.3, "log10_k": 19.0}